Heats of reaction, calculated (isolated molecules, 298.15 K, machine-learned potential, ±2 kJ/mol)

| reaction | heat of reaction (kJ/mol) | Gibbs energy of reaction (kJ/mol) |
| --- | --- | --- |
| CCC(C)(C)C(N)=O + ClCl -> CCC(C)(CCl)C(N)=O + Cl | -119.1 | -117.2 |
| CCC(C)(C)C(N)=O + O -> CCC(C)(C)C(=O)O + N | 0.9 | 2.5 |
| CCC(C)(C)C(N)=O + C -> CC + CC(C)(C)C(N)=O | 12.5 | 5.7 |
| CCC(C)(C)C(N)=O + ClCl -> CC(Cl)C(C)(C)C(N)=O + Cl | -128.4 | -122.8 |
| C=C(F)C=CCC + O -> C=C(F)CC(O)CC | -32.8 | 13.3 |
| C=C(F)C=CCC + BrBr -> CCC=CC(F)(Br)CBr | -96.1 | -49.2 |
| C=C(F)C=CCC + O -> CCC=CC(F)CO | -19.0 | 25.2 |
| C=C(F)C=CCC + C=CC=C -> CCC=CC1(F)CC=CCC1 | -158.8 | -98.3 |